Computed positions (bohr), relaxed positions (bohr), forces (hartree/bohr, ±0.00018) and work on the way back, half of force times distance (hartree), distorted molecules. Atoms in the order of the SMILES, hydrogens last

FC(F)(F)c1ccc(CCC2CCC2)cc1

atom x y z x0 y0 z0 Fx Fy Fz work
F1 1.175 9.737 -2.230 1.186 9.721 -2.193 -0.0063 -0.0062 0.0078 0.0002
C2 -0.961 8.539 -1.527 -0.951 8.529 -1.558 -0.0104 0.0045 -0.0255 0.0003
F3 -2.847 9.602 -2.935 -2.820 9.558 -2.916 0.0098 -0.0075 0.0083 0.0004
F4 -1.458 9.112 0.852 -1.414 9.107 0.870 0.0027 0.0050 0.0098 0.0001
C5 -0.825 5.732 -1.927 -0.767 5.734 -1.949 0.0544 -0.0038 0.0044 0.0015
C6 1.607 4.520 -1.716 1.555 4.528 -1.727 -0.0468 -0.0282 -0.0117 0.0012
C7 1.784 1.865 -2.034 1.696 1.922 -2.007 -0.0458 0.0473 0.0051 0.0034
C8 -0.455 0.527 -2.450 -0.456 0.488 -2.503 -0.0066 -0.0403 -0.0103 0.0011
C9 -0.359 -2.418 -2.701 -0.319 -2.339 -2.740 0.0338 0.0346 -0.0276 0.0026
C10 -1.376 -3.705 -0.451 -1.368 -3.695 -0.407 0.0094 -0.0028 0.0398 0.0009
C11 0.210 -3.165 1.964 0.163 -3.190 1.954 -0.0192 0.0014 -0.0011 0.0004
C12 -0.410 -4.722 4.449 -0.417 -4.747 4.357 0.0118 -0.0113 -0.0417 0.0020
C13 2.433 -4.793 4.977 2.451 -4.866 4.877 0.0155 -0.0357 -0.0332 0.0031
C14 2.952 -4.180 2.040 2.905 -4.202 2.071 -0.0272 0.0023 0.0372 0.0012
C15 -2.816 1.693 -2.716 -2.773 1.734 -2.719 0.0319 0.0273 0.0099 0.0012
C16 -2.924 4.337 -2.443 -2.940 4.336 -2.446 -0.0298 -0.0161 -0.0060 0.0003
H17 3.247 5.545 -1.370 3.240 5.621 -1.354 0.0234 0.0201 0.0057 0.0007
H18 3.521 0.956 -1.850 3.507 0.985 -1.840 0.0246 -0.0145 0.0010 -0.0004
H19 1.714 -2.908 -3.052 1.643 -2.906 -3.029 -0.0273 0.0011 0.0044 0.0010
H20 -1.437 -2.933 -4.395 -1.375 -2.940 -4.408 0.0039 -0.0006 0.0019 0.0001
H21 -3.326 -3.127 -0.132 -3.331 -3.123 -0.102 -0.0028 -0.0019 0.0011 0.0000
H22 -1.302 -5.727 -0.690 -1.387 -5.730 -0.768 -0.0048 -0.0100 -0.0043 0.0004
H23 0.144 -1.113 2.371 0.146 -1.176 2.405 0.0024 -0.0093 0.0004 0.0003
H24 -1.650 -3.883 5.763 -1.629 -3.897 5.784 -0.0128 0.0093 0.0173 0.0000
H25 -1.118 -6.628 3.912 -1.162 -6.603 3.858 0.0034 0.0120 0.0041 0.0000
H26 3.050 -3.309 6.168 3.054 -3.337 6.115 0.0074 0.0138 0.0115 -0.0005
H27 3.284 -6.649 5.535 3.225 -6.636 5.578 -0.0095 0.0182 0.0030 0.0005
H28 4.436 -2.873 1.666 4.440 -2.907 1.624 0.0122 0.0067 -0.0067 0.0001
H29 3.068 -5.886 0.937 3.104 -5.904 0.922 0.0057 -0.0068 -0.0034 0.0002
H30 -4.497 0.659 -3.098 -4.461 0.653 -3.120 -0.0078 -0.0083 -0.0024 -0.0001
H31 -4.747 5.266 -2.663 -4.738 5.282 -2.635 0.0048 -0.0002 0.0011 0.0000

Sum of the work: 0.0222 hartree. Energy above the relaxed shape: 0.0223 hartree

NCN1C=CCC1

atom x y z x0 y0 z0 Fx Fy Fz work
N1 2.889 3.232 -1.233 2.889 3.232 -1.233 0.0127 -0.0169 -0.0406 0.0000
C2 0.333 3.154 -0.552 0.354 3.356 -0.195 0.0169 0.0753 0.1591 0.0362
N3 -0.988 0.998 0.249 -0.988 0.998 0.249 -0.0121 -0.0259 -0.0283 0.0000
C4 -1.582 -0.478 -1.869 -1.582 -0.478 -1.869 -0.0092 -0.0201 0.0000 0.0000
C5 -1.601 -2.959 -1.381 -1.601 -2.959 -1.381 -0.0011 0.0003 -0.0020 0.0000
C6 -1.026 -3.329 1.388 -1.026 -3.329 1.388 -0.0012 0.0005 -0.0006 0.0000
C7 0.137 -0.763 2.075 0.137 -0.763 2.075 0.0039 0.0030 0.0001 0.0000
H8 4.103 2.377 -0.034 4.103 2.377 -0.034 -0.0057 -0.0003 0.0031 0.0000
H9 2.911 2.243 -2.869 2.911 2.243 -2.869 0.0188 -0.0010 -0.0077 0.0000
H10 -0.804 4.474 -1.478 -0.804 4.474 -1.478 -0.0174 0.0093 -0.0304 0.0000
H11 0.451 4.363 1.598 0.451 4.363 1.598 -0.0059 -0.0242 -0.0529 0.0000
H12 -2.068 0.460 -3.617 -2.068 0.460 -3.617 0.0001 -0.0001 0.0007 0.0000
H13 -2.203 -4.415 -2.668 -2.203 -4.415 -2.668 0.0004 -0.0009 -0.0001 0.0000
H14 0.249 -4.892 1.788 0.249 -4.892 1.788 0.0001 0.0001 0.0002 0.0000
H15 -2.773 -3.649 2.446 -2.773 -3.649 2.446 0.0004 -0.0001 0.0000 0.0000
H16 -0.245 -0.162 4.003 -0.245 -0.162 4.003 0.0000 0.0008 -0.0006 0.0000
H17 2.191 -0.857 1.795 2.191 -0.857 1.795 -0.0007 0.0001 0.0004 0.0000

Sum of the work: 0.0362 hartree. Energy above the relaxed shape: 0.0418 hartree

N#Cc1cc(C(=O)O)no1

atom x y z x0 y0 z0 Fx Fy Fz work
N1 2.673 7.260 -1.640 2.693 7.282 -1.659 0.0217 0.0510 -0.0057 0.0008
C2 1.834 5.306 -1.377 1.845 5.280 -1.425 -0.0180 -0.0373 -0.0003 0.0004
C3 0.827 2.876 -1.083 0.832 2.818 -1.086 -0.0088 -0.0143 -0.0106 0.0004
C4 0.996 1.225 0.814 0.949 1.169 0.868 -0.0123 -0.0337 0.0393 0.0023
C5 -0.501 -0.938 -0.007 -0.459 -0.919 -0.044 0.0219 0.0304 -0.0280 0.0013
C6 -0.937 -3.357 1.361 -0.928 -3.295 1.366 0.0292 0.0566 0.0322 0.0020
O7 -0.120 -3.579 3.505 -0.107 -3.640 3.456 -0.0101 -0.0126 -0.0202 0.0008
O8 -2.309 -4.865 0.053 -2.326 -4.947 0.073 -0.0222 -0.0679 0.0122 0.0031
N9 -1.255 -0.528 -2.376 -1.330 -0.540 -2.334 -0.0094 -0.0158 0.0221 0.0009
O10 -0.544 1.828 -3.026 -0.519 1.831 -3.017 0.0120 0.0141 0.0013 0.0002
H11 1.839 1.357 2.716 1.869 1.376 2.664 -0.0041 0.0038 -0.0190 0.0005
H12 -2.509 -6.419 1.151 -2.518 -6.416 1.142 0.0002 0.0257 -0.0232 0.0001

Sum of the work: 0.0128 hartree. Energy above the relaxed shape: 0.0127 hartree

O=C(CCl)c1ccncc1

atom x y z x0 y0 z0 Fx Fy Fz work
O1 0.697 3.406 3.337 0.697 3.422 3.390 0.0197 0.0189 0.0457 0.0014
C2 -0.202 2.668 1.441 -0.204 2.650 1.435 -0.0212 -0.0096 -0.0483 0.0003
C3 -1.977 4.430 -0.106 -1.920 4.356 -0.102 0.0160 -0.0602 -0.0152 0.0027
Cl4 -0.471 5.240 -2.972 -0.409 5.215 -2.987 0.0018 0.0028 -0.0049 0.0001
C5 0.350 0.042 0.494 0.292 0.020 0.529 -0.0124 0.0124 0.0011 0.0002
C6 -0.760 -0.989 -1.631 -0.797 -0.984 -1.643 -0.0181 0.0239 -0.0168 0.0005
C7 -0.204 -3.403 -2.287 -0.259 -3.478 -2.278 0.0189 -0.0226 0.0230 0.0004
N8 1.309 -4.933 -0.887 1.245 -4.977 -0.922 -0.0145 -0.0102 -0.0291 0.0012
C9 2.281 -4.008 1.177 2.285 -3.987 1.157 0.0121 0.0120 0.0054 0.0001
C10 1.861 -1.510 1.880 1.871 -1.526 1.957 0.0240 -0.0032 0.0433 0.0018
H11 -2.260 6.029 0.942 -2.257 6.069 0.969 -0.0101 0.0396 0.0244 0.0011
H12 -3.702 3.399 -0.558 -3.692 3.434 -0.576 -0.0011 0.0061 0.0006 0.0001
H13 -2.054 0.110 -2.811 -2.010 0.123 -2.852 0.0068 -0.0043 0.0039 0.0000
H14 -0.960 -4.253 -3.906 -1.078 -4.306 -3.959 -0.0105 -0.0091 -0.0212 0.0014
H15 3.584 -5.214 2.218 3.500 -5.231 2.232 -0.0061 0.0026 0.0013 0.0002
H16 2.705 -0.858 3.671 2.739 -0.799 3.656 -0.0051 0.0007 -0.0132 0.0000

Sum of the work: 0.0115 hartree. Energy above the relaxed shape: 0.0113 hartree